**Heats of reaction (computed, isolated molecules, 298.15 K, machine-learned potential, ±0.8 kcal/mol)**

reaction	type	heat of reaction (kcal/mol)	ΔG (kcal/mol)
N#Cc1ccc(C=CC(O)B(O)O)cc1 + hydrogen chloride, Cl → N#Cc1ccc(C(Cl)CC(O)B(O)O)cc1	addition of hydrogen chloride to the C=C bond	-11.5	-0.6
N#Cc1ccc(C=CC(O)B(O)O)cc1 + hydrogen bromide, Br → N#Cc1ccc(CC(Br)C(O)B(O)O)cc1	addition of hydrogen bromide to the C=C bond	-15.9	-4.3
N#Cc1ccc(C=CC(O)CN)cc1 + methane, C → hydrogen cyanide, C#N + Cc1ccc(C=CC(O)CN)cc1	exchange of groups with methane	9.4	8.2
N#Cc1ccc(C=CC(O)CN)cc1 + hydrogen chloride, Cl → N#Cc1ccc(CC(Cl)C(O)CN)cc1	addition of hydrogen chloride to the C=C bond	-14.6	-3.2
N#Cc1ccc(C=CC(O)O)cc1 + water, O → N#Cc1ccc(CC(O)C(O)O)cc1	addition of water to the C=C bond	-12.4	-0.5
N#Cc1ccc(C=CC(O)O)cc1 + water, O → N#Cc1ccc(C(O)CC(O)O)cc1	addition of water to the C=C bond	-11.2	0.8
N#Cc1ccc(C=CC(O)[N+](=O)[O-])cc1 + nitric acid, O[N+](=O)[O-] → N#Cc1ccc(C=CC(O)[N+](=O)[O-])c([N+](=O)[O-])c1 + water, O	nitration of the aromatic ring with nitric acid	-23.7	-21.9
N#Cc1ccc(C=CC(O)[N+](=O)[O-])cc1 + nitric acid, O[N+](=O)[O-] → N#Cc1ccc(C=CC(O)[N+](=O)[O-])cc1[N+](=O)[O-] + water, O	nitration of the aromatic ring with nitric acid	-22.8	-21.1